Calculated positions (Å), a relaxed molecule. Atoms in no particular order

Positions:
H1 0.20 1.66 -1.09
O2 -1.75 -0.35 -1.98
C3 -0.57 -0.08 -1.95
H4 -2.26 -0.72 0.42
H5 2.36 0.58 -0.68
H6 1.19 -0.44 1.86
C7 1.01 0.34 1.12
C8 0.11 0.61 -0.81
H9 1.57 -1.00 -0.52
F10 -1.46 -0.86 2.24
H11 1.40 1.29 1.50
C12 -0.45 0.49 0.63
C13 -1.28 -0.73 0.90
H14 -1.00 1.35 1.00
C15 1.47 0.06 -0.32
F16 -0.63 -1.86 0.49
H17 0.08 -0.34 -2.81

Bonds of each atom but hydrogen, with their lengths:
O2: C3 1.21
C3: O2 1.21, C8 1.50, H17 1.11
C7: H6 1.09, H11 1.09, C12 1.55, C15 1.54
C8: H1 1.09, C3 1.50, C12 1.55, C15 1.55
F10: C13 1.36
C12: C7 1.55, C8 1.55, C13 1.50, H14 1.09
C13: H4 1.09, F10 1.36, C12 1.50, F16 1.37
C15: H5 1.09, C7 1.54, C8 1.55, H9 1.08
F16: C13 1.37

Double bond: O2=C3

SMILES: O=C[C@@H]1CC[C@@H]1C(F)F

Atoms in the order of the SMILES: O2, C3, C8, C15, C7, C12, C13, F16, F10